## Electron affinities of radicals (computed, gas phase, 298.15 K, from a machine-learned potential, ±0.5 kcal/mol)

radical: anion | electron affinity (kcal/mol)
NCC1CCCC1C[O]: NCC1CCCC1C[O-] | 52.7